Reaction thermochemistry, computed (isolated molecules, 298.15 K, machine-learned potential, ±3 kJ/mol)

reaction: type; ΔH (kJ/mol); Gibbs energy of reaction (kJ/mol)
- N#Cc1cnc(S)cn1 + O (water) = NC(=O)c1cnc(S)cn1: addition of water to the C≡N bond; -104; -56
- N#Cc1cnc(S)cn1 + O[N+](=O)[O-] (nitric acid) = N#Cc1ncc(S)nc1[N+](=O)[O-] + O (water): nitration of the aromatic ring with nitric acid; -84; -79
- N#Cc1cnc(S)cn1 + ClCl (chlorine) = N#Cc1ncc(S)nc1Cl + Cl (hydrogen chloride): chlorination of the aromatic ring; -117; -115
- N#Cc1cnc(S)cn1 + ClCl (chlorine) = N#Cc1cnc(S)c(Cl)n1 + Cl (hydrogen chloride): chlorination of the aromatic ring; -122; -119
- N#Cc1cnccn1 + O[N+](=O)[O-] (nitric acid) = N#Cc1cnc([N+](=O)[O-])cn1 + O (water): nitration of the aromatic ring with nitric acid; -99; -95
- N#Cc1cnccn1 + O (water) = NC(=O)c1cnccn1: addition of water to the C≡N bond; -103; -56
- N#Cc1cnccn1 + ClCl (chlorine) = N#Cc1nccnc1Cl + Cl (hydrogen chloride): chlorination of the aromatic ring; -117; -115
- NCc1cnc(N)cn1 + O[N+](=O)[O-] (nitric acid) = NCc1ncc(N)nc1[N+](=O)[O-] + O (water): nitration of the aromatic ring with nitric acid; -116; -109
- NCc1cnc(N)cn1 + ClCl (chlorine) = NCc1ncc(N)nc1Cl + Cl (hydrogen chloride): chlorination of the aromatic ring; -131; -129
- NCc1cnc(N)cn1 + ClCl (chlorine) = NCc1cnc(N)c(Cl)n1 + Cl (hydrogen chloride): chlorination of the aromatic ring; -134; -131
- NCc1cnc(S)cn1 + ClCl (chlorine) = NCc1cnc(S)c(Cl)n1 + Cl (hydrogen chloride): chlorination of the aromatic ring; -124; -122
- NCc1cnc(S)cn1 + O[N+](=O)[O-] (nitric acid) = NCc1cnc(S)c([N+](=O)[O-])n1 + O (water): nitration of the aromatic ring with nitric acid; -101; -95
- NCc1cnc(S)cn1 + ClCl (chlorine) = NC(Cl)c1cnc(S)cn1 + Cl (hydrogen chloride): chlorination of a saturated carbon; -143; -139
- NCc1cnc(S)cn1 + ClCl (chlorine) = NCc1ncc(S)nc1Cl + Cl (hydrogen chloride): chlorination of the aromatic ring; -125; -123
- NCc1cnccn1 + ClCl (chlorine) = NCc1cncc(Cl)n1 + Cl (hydrogen chloride): chlorination of the aromatic ring; -126; -124
- NCc1cnccn1 + O[N+](=O)[O-] (nitric acid) = NCc1nccnc1[N+](=O)[O-] + O (water): nitration of the aromatic ring with nitric acid; -110; -102
- NCc1cnccn1 + ClCl (chlorine) = NCc1nccnc1Cl + Cl (hydrogen chloride): chlorination of the aromatic ring; -129; -127
- Nc1cnc(C=O)cn1 + CO (methanol) = COC(O)c1cnc(N)cn1: addition of methanol to the carbonyl group; -40; 13
- Nc1cnc(C=O)cn1 + ClCl (chlorine) = Nc1ncc(C=O)nc1Cl + Cl (hydrogen chloride): chlorination of the aromatic ring; -132; -130
- Nc1cnc(C=O)cn1 + NO (hydroxylamine) = Nc1cnc(C=NO)cn1 + O (water): oxime formation; -52; -47
- Nc1cnc(CO)cn1 + O[N+](=O)[O-] (nitric acid) = Nc1cnc(CO)c([N+](=O)[O-])n1 + O (water): nitration of the aromatic ring with nitric acid; -109; -102
- Nc1cnc(CO)cn1 + O[N+](=O)[O-] (nitric acid) = Nc1ncc(CO)nc1[N+](=O)[O-] + O (water): nitration of the aromatic ring with nitric acid; -124; -120
- Nc1cnc(CO)cn1 = Nc1cnc(C=O)cn1 + [H][H] (hydrogen): loss of hydrogen from the alcohol; 65; 29
- Nc1cnc(F)cn1 + O[N+](=O)[O-] (nitric acid) = Nc1cnc(F)c([N+](=O)[O-])n1 + O (water): nitration of the aromatic ring with nitric acid; -92; -87
- Nc1cnc(F)cn1 + ClCl (chlorine) = Nc1cnc(F)c(Cl)n1 + Cl (hydrogen chloride): chlorination of the aromatic ring; -118; -116
- Nc1cnc(F)cn1 + ClCl (chlorine) = Nc1ncc(F)nc1Cl + Cl (hydrogen chloride): chlorination of the aromatic ring; -129; -127
- Nc1cnc(F)cn1 + O[N+](=O)[O-] (nitric acid) = Nc1ncc(F)nc1[N+](=O)[O-] + O (water): nitration of the aromatic ring with nitric acid; -119; -114
- Nc1cnc(S)cn1 + ClCl (chlorine) = Nc1cnc(S)c(Cl)n1 + Cl (hydrogen chloride): chlorination of the aromatic ring; -127; -124
- Nc1cnc(S)cn1 + ClCl (chlorine) = Nc1ncc(S)nc1Cl + Cl (hydrogen chloride): chlorination of the aromatic ring; -132; -129
- Nc1cnc(S)cn1 + O[N+](=O)[O-] (nitric acid) = Nc1cnc(S)c([N+](=O)[O-])n1 + O (water): nitration of the aromatic ring with nitric acid; -110; -101
- Nc1cnc(S)cn1 + O[N+](=O)[O-] (nitric acid) = Nc1ncc(S)nc1[N+](=O)[O-] + O (water): nitration of the aromatic ring with nitric acid; -124; -118
- O=C(O)c1cnccn1 + O[N+](=O)[O-] (nitric acid) = O=C(O)c1cncc([N+](=O)[O-])n1 + O (water): nitration of the aromatic ring with nitric acid; -102; -97
- O=C(O)c1cnccn1 = c1cnccn1 + O=C=O (carbon dioxide): loss of carbon dioxide; -21; -63
- O=C(O)c1cnccn1 + CN (methylamine) = CNC(=O)c1cnccn1 + O (water): condensation of the acid with methylamine; -44; -43
- O=C(O)c1cnccn1 + CO (methanol) = COC(=O)c1cnccn1 + O (water): esterification with methanol; -12; -9
- O=Cc1cnc(F)cn1 + ClCl (chlorine) = O=Cc1ncc(F)nc1Cl + Cl (hydrogen chloride): chlorination of the aromatic ring; -106; -104
- O=Cc1cnc(F)cn1 + O[N+](=O)[O-] (nitric acid) = O=Cc1ncc(F)nc1[N+](=O)[O-] + O (water): nitration of the aromatic ring with nitric acid; -80; -75
- O=Cc1cnc(F)cn1 + O[N+](=O)[O-] (nitric acid) = O=Cc1cnc(F)c([N+](=O)[O-])n1 + O (water): nitration of the aromatic ring with nitric acid; -82; -77
- O=Cc1cnc(F)cn1 + OO (hydrogen peroxide) = O=C(O)c1cnc(F)cn1 + O (water): oxidation of the C(=O)-H group with hydrogen peroxide; -363; -356
- O=[N+]([O-])c1cnccn1 + O[N+](=O)[O-] (nitric acid) = O=[N+]([O-])c1nccnc1[N+](=O)[O-] + O (water): nitration of the aromatic ring with nitric acid; -76; -69
- O=[N+]([O-])c1cnccn1 + O[N+](=O)[O-] (nitric acid) = O=[N+]([O-])c1cncc([N+](=O)[O-])n1 + O (water): nitration of the aromatic ring with nitric acid; -96; -89
- O=[N+]([O-])c1cnccn1 + ClCl (chlorine) = O=[N+]([O-])c1cncc(Cl)n1 + Cl (hydrogen chloride): chlorination of the aromatic ring; -119; -117
- O=[N+]([O-])c1cnccn1 + 3 [H][H] (hydrogen) = Nc1cnccn1 + 2 O (water): reduction of the nitro group with hydrogen; -502; -487